Conformers of Cc1ccnc(C2CC2)c1 (computed, gas phase, atoms numbered as in the SMILES, hydrogens last, from a machine-learned potential, ±0.1 kcal/mol)

conformer,shape,energy above the lowest (kcal/mol)
1,N5-C6-C7-C8 145°,0.00
2,N5-C6-C7-C8 116°,1.94